**Computed torsional profiles (isolated molecules, the rest relaxed at each angle, atoms numbered as in the SMILES, hydrogens last, from a machine-learned potential, ±0.1 kcal/mol)**

**C[S@@](=O)CBr**

C1-S2-C4-Br5 angle (degrees)  energy (kcal/mol)
0                             4.8
60                            0.3
120                           3.8
180                           2.1
240                           5.9
300                           0.8

**O=C[C@@H]1CCC1=O**

O1-C2-C3-C4 angle (degrees)  energy (kcal/mol)
0                            0.0
60                           3.1
120                          3.4
180                          2.8
240                          2.3
300                          2.7